Conformers of N#C[C@@](N)(CF)CC=O, computed (gas phase, atoms numbered as in the SMILES, hydrogens last, ±0.4 kJ/mol):

conformer,shape,energy above the lowest (kJ/mol)
1,C2-C3-N4-H10 -54°; C2-C3-C5-F6 -64°; C2-C3-C7-C8 64°; C3-C7-C8-O9 5°; hydrogen bond N4-H···O9 2.24 Å,0.0
2,C2-C3-N4-H10 175°; C2-C3-C5-F6 65°; C2-C3-C7-C8 177°; C3-C7-C8-O9 -3°; hydrogen bond N4-H···O9 2.24 Å,3.6
3,C2-C3-N4-H10 60°; C2-C3-C5-F6 172°; C2-C3-C7-C8 65°; C3-C7-C8-O9 5°; hydrogen bond N4-H···O9 2.21 Å,3.8
4,C2-C3-N4-H10 169°; C2-C3-C5-F6 -179°; C2-C3-C7-C8 -58°; C3-C7-C8-O9 -3°,8.5
5,C2-C3-N4-H10 61°; C2-C3-C5-F6 -64°; C2-C3-C7-C8 168°; C3-C7-C8-O9 -133°,11.1